Tautomers, computed (gas phase, 298.15 K, ±0.3 to 0.7 kcal/mol):

tautomer A,tautomer B,ΔH (A to B) (kcal/mol),ΔG (A to B) (kcal/mol)
C=CC(=S)CO,C=CC(S)C=O,-3.3,-4.0
C=CC(S)=CO,C=CC(S)C=O,1.5,0.5
C=CC([SiH3])=CO,C=CC([SiH3])C=O,-3.1,-3.9
C=CC=CC(=CO)CC=C,C=CC=CC(C=O)CC=C,-2.0,-2.9
C=CCC(C=O)=CC=CC,C=CC=CC(C=O)CC=C,8.3,8.0
C=CC=CC(=CO)c1ccc(N)cc1,C=CC=CC(C=O)c1ccc(N)cc1,-1.2,-1.6
CC=CCC(C=O)=C1C=CC(=N)C=C1,C=CC=CC(C=O)c1ccc(N)cc1,-14.8,-15.1
CC=CC=C(C=O)c1ccc(N)cc1,C=CC=CC(C=O)c1ccc(N)cc1,9.6,9.3
C=CCC(C=CN(C)C)=CO,C=CCC(C=O)C=CN(C)C,-4.5,-4.9
C=CCC(C=CS(C)=O)=CO,C=CCC(C=O)C=CS(C)=O,-1.6,-2.0
C=CCC=CC(=CO)c1ccc(C)cc1,C=CCC=CC(C=O)c1ccc(C)cc1,-2.1,-2.7
C=CCC=CC=CO,C=CCC=CCC=O,-3.6,-4.2